Computed geometry (gas phase, Å, at the energy minimum):

17
C5H9NO2
C -0.58 0.51 -0.32
C 0.78 0.12 -0.81
C 1.11 0.63 -2.19
H -1.14 -1.57 0.16
H -0.99 1.36 -0.85
C -0.20 -0.07 2.14
H 2.05 0.20 -2.52
O 1.58 -0.53 -0.18
H -2.58 -0.48 -0.20
H -0.82 -0.04 3.03
H 0.31 0.38 -2.89
H 1.19 1.71 -2.17
H 0.98 -1.34 1.36
H 0.60 0.67 2.24
O 0.30 -1.37 2.05
C -1.54 -0.57 0.09
N -1.06 0.39 1.05
SMILES: CC(=O)[C@H]1C[N@@]1CO

25
C7H11N3O3S
C 1.64 -0.46 -0.04
H 1.95 1.27 2.08
H 1.70 -2.75 -2.57
N 0.76 0.52 0.50
C -3.58 0.90 0.40
N -0.46 0.74 -0.04
S -2.57 2.34 0.37
H 0.95 -0.48 -2.03
H 3.06 -1.84 -1.92
H -0.27 2.87 2.48
C -0.09 2.11 1.74
C -0.97 1.70 0.71
O 2.72 -0.60 0.47
O -2.59 2.87 -0.96
H -3.23 0.21 -0.37
H 2.78 -2.99 0.12
N 2.19 -3.32 -0.63
H -4.59 1.24 0.17
H 2.63 -4.15 -1.01
C 2.10 -2.29 -1.67
C 1.13 -1.20 -1.24
H -3.54 0.45 1.39
C 1.02 1.33 1.57
H 0.16 -1.63 -0.99
O -2.91 3.17 1.49
SMILES: CS(=O)(=O)c1ccn(C(=O)CCN)n1

26
C9H14N2S
H -3.26 -0.60 0.65
S 1.36 3.88 -0.36
N 3.01 -0.46 -2.08
H 2.47 3.94 -1.11
C -1.10 -0.62 0.70
H 0.97 -1.63 -0.88
H -0.12 -2.55 0.88
H -0.55 2.07 0.69
H -1.12 0.73 2.42
H 3.53 0.16 -2.68
C 2.02 0.18 -1.37
H -1.14 -2.39 -0.56
C 0.99 -0.56 -0.75
N 2.13 1.50 -1.26
C -2.44 -0.10 0.15
C -1.05 -2.13 0.49
H -2.51 -0.29 -0.92
H -0.08 -0.69 2.62
C -1.03 -0.34 2.21
C 1.21 2.13 -0.52
H -1.84 -0.86 2.72
H -2.54 0.98 0.31
C 0.16 1.49 0.12
H -1.88 -2.60 1.02
C 0.04 0.10 0.00
H 2.76 -1.34 -2.50
SMILES: CC(C)(C)c1cc(N)nc(S)c1

22
C8H12O2
C 0.21 2.51 -0.81
C -2.02 1.86 -0.37
H 2.39 -0.09 -0.31
H -1.56 -1.08 1.10
C -0.26 0.07 -1.02
C 1.70 -0.09 0.54
C -0.65 1.50 -0.73
H -0.38 -2.60 -0.57
H 0.43 0.04 -1.87
O 0.96 3.39 -0.88
C 0.57 -2.14 -0.30
H -2.21 2.93 -0.18
H 2.17 -0.66 1.35
C 0.36 -0.70 0.16
H 1.59 0.94 0.89
H 1.02 -2.73 0.49
H -0.16 -1.28 2.17
C -0.58 -0.68 1.36
H -0.72 0.33 1.74
H -1.18 -0.42 -1.33
O -2.91 1.05 -0.28
H 1.23 -2.18 -1.17
SMILES: CC(C)(C)CC(=C=O)C=O

17
C4H11NO
H -1.01 1.64 0.23
H 1.18 2.48 -0.09
C 0.51 -1.41 1.02
H 0.02 -0.55 -1.61
H 1.19 0.39 1.18
H 0.35 -2.24 1.71
N 1.00 1.50 -0.30
H 1.58 1.26 -1.09
C -0.72 -0.17 -0.90
H -1.50 -0.68 1.04
O 1.01 -0.34 1.80
H -0.72 1.89 -1.49
H 1.25 -1.73 0.28
H -1.68 -0.20 -1.42
H -1.23 -2.04 -0.03
C -0.80 -1.09 0.31
C -0.42 1.30 -0.63
SMILES: NCCCCO